Conformers (calculated, gas phase, atoms numbered as in the SMILES, hydrogens last, ±0.1 kcal/mol)

**CC(C)[C@H]1C[C@@H]2CCN(C(=O)Oc3ccon3)[C@H]2N(C=O)C1**

| conformer | shape | ΔE (kcal/mol) |
| --- | --- | --- |
| 1 | C1-C2-C4-C5 47°; C8-N9-C10-O11 19°; N9-C10-O12-C13 -176°; C10-O12-C13-C14 35°; C18-N19-C20-O21 169° | 0.00 |
| 2 | C1-C2-C4-C5 42°; C8-N9-C10-O11 -168°; N9-C10-O12-C13 176°; C10-O12-C13-C14 -41°; C18-N19-C20-O21 -8° | 2.33 |
| 3 | C1-C2-C4-C5 179°; C8-N9-C10-O11 -157°; N9-C10-O12-C13 178°; C10-O12-C13-C14 -39°; C18-N19-C20-O21 -178° | 2.53 |
| 4 | C1-C2-C4-C5 -64°; C8-N9-C10-O11 18°; N9-C10-O12-C13 -178°; C10-O12-C13-C14 36°; C18-N19-C20-O21 173° | 2.56 |
| 5 | C1-C2-C4-C5 57°; C8-N9-C10-O11 -156°; N9-C10-O12-C13 179°; C10-O12-C13-C14 -33°; C18-N19-C20-O21 -178° | 2.98 |

**CC(C)[C@H]1C[C@@H]2CCN(C(=O)Oc3ccon3)[C@@H]2N(C=O)C1**

| conformer | shape | ΔE (kcal/mol) |
| --- | --- | --- |
| 1 | C1-C2-C4-C5 -179°; C8-N9-C10-O11 161°; N9-C10-O12-C13 -178°; C10-O12-C13-C14 42°; C18-N19-C20-O21 179° | 0.00 |
| 2 | C1-C2-C4-C5 60°; C8-N9-C10-O11 167°; N9-C10-O12-C13 -180°; C10-O12-C13-C14 31°; C18-N19-C20-O21 -178° | 1.72 |
| 3 | C1-C2-C4-C5 49°; C8-N9-C10-O11 167°; N9-C10-O12-C13 -179°; C10-O12-C13-C14 30°; C18-N19-C20-O21 176° | 1.77 |
| 4 | C1-C2-C4-C5 172°; C8-N9-C10-O11 -9°; N9-C10-O12-C13 178°; C10-O12-C13-C14 -32°; C18-N19-C20-O21 174° | 2.04 |
| 5 | C1-C2-C4-C5 -69°; C8-N9-C10-O11 -10°; N9-C10-O12-C13 179°; C10-O12-C13-C14 -32°; C18-N19-C20-O21 -179° | 2.11 |

**COC(=O)C/C(=N/C[N+](=O)[O-])OC**

| conformer | shape | ΔE (kcal/mol) |
| --- | --- | --- |
| 1 | C1-O2-C3-O4 0°; O2-C3-C5-C6 170°; C3-C5-C6-N7 -105°; C6-N7-C8-N9 70°; N7-C8-N9-O10 -177° | 0.00 |
| 2 | C1-O2-C3-O4 0°; O2-C3-C5-C6 -164°; C3-C5-C6-N7 101°; C6-N7-C8-N9 -170°; N7-C8-N9-O10 49° | 0.81 |
| 3 | C1-O2-C3-O4 0°; O2-C3-C5-C6 157°; C3-C5-C6-N7 -99°; C6-N7-C8-N9 178°; N7-C8-N9-O10 91° | 0.89 |
| 4 | C1-O2-C3-O4 1°; O2-C3-C5-C6 172°; C3-C5-C6-N7 -103°; C6-N7-C8-N9 175°; N7-C8-N9-O10 -75° | 0.90 |

**COC(=O)C/C(=N\C[N+](=O)[O-])OC**

| conformer | shape | ΔE (kcal/mol) |
| --- | --- | --- |
| 1 | C1-O2-C3-O4 -1°; O2-C3-C5-C6 150°; C3-C5-C6-N7 80°; C6-N7-C8-N9 89°; N7-C8-N9-O10 144° | 0.00 |
| 2 | C1-O2-C3-O4 1°; O2-C3-C5-C6 -142°; C3-C5-C6-N7 -82°; C6-N7-C8-N9 -89°; N7-C8-N9-O10 40° | 0.03 |
| 3 | C1-O2-C3-O4 1°; O2-C3-C5-C6 53°; C3-C5-C6-N7 -96°; C6-N7-C8-N9 -86°; N7-C8-N9-O10 34° | 0.89 |

**Nc1ccc([C@H]2O[C@H]2Oc2ccccc2)cc1**

| conformer | shape | ΔE (kcal/mol) |
| --- | --- | --- |
| 1 | H18-N1-C2-C3 156°; C4-C5-C6-O7 -21°; O7-C8-O9-C10 -83°; C8-O9-C10-C11 -165° | 0.00 |
| 2 | H18-N1-C2-C3 156°; C4-C5-C6-O7 161°; O7-C8-O9-C10 -83°; C8-O9-C10-C11 -164° | 0.01 |
| 3 | H18-N1-C2-C3 -157°; C4-C5-C6-O7 162°; O7-C8-O9-C10 155°; C8-O9-C10-C11 -5° | 1.00 |

**CCOC1(C(F)F)CCCCCC1**

| conformer | shape | ΔE (kcal/mol) |
| --- | --- | --- |
| 1 | C1-C2-O3-C4 -168°; C2-O3-C4-C5 -60°; O3-C4-C5-F6 -165° | 0.00 |
| 2 | C1-C2-O3-C4 -165°; C2-O3-C4-C5 -73°; O3-C4-C5-F6 68° | 0.04 |
| 3 | C1-C2-O3-C4 -161°; C2-O3-C4-C5 -73°; O3-C4-C5-F6 -175° | 0.08 |
| 4 | C1-C2-O3-C4 -176°; C2-O3-C4-C5 -166°; O3-C4-C5-F6 -170° | 0.39 |
| 5 | C1-C2-O3-C4 -168°; C2-O3-C4-C5 -51°; O3-C4-C5-F6 76° | 0.62 |